**Calculated heats of reaction (gas phase, 298.15 K, ±0.5 to 1.1 kcal/mol)**

reaction	type	ΔH (kcal/mol)
C=CC(SC=CCC(=O)O)C1CC1 + C=CC=C -> C=CC(SC1CC=CCC1CC(=O)O)C1CC1	Diels-Alder reaction with 1,3-butadiene	-37.8
C=CC(SC=CCC(=O)O)C1CC1 + CO -> C=CC(SC=CCC(=O)OC)C1CC1 + O	esterification with methanol	-3.1
C=CC(SC=CCC(=O)O)C1CC1 + Cl -> O=C(O)CC=CSC(CCCl)C1CC1	addition of hydrogen chloride to the C=C bond	-15.1
C=CC(SC=CCC(=O)O)C1CC1 + ClCl -> C=CC(SC=CC(Cl)C(=O)O)C1CC1 + Cl	chlorination of a saturated carbon	-24.6
N#CC=CC(N)O + C -> C=CC#N + CC(N)O	exchange of groups with methane	4.1
N#CC=CC(N)O + ClCl -> N#CC=CC(N)(O)Cl + Cl	chlorination of a saturated carbon	-32.8
N#CC=CC(N)O -> N#CC=CC(N)=O + [H][H]	loss of hydrogen from the alcohol	1.0
N#CC=CC(N)O + C -> C#N + CC=CC(N)O	exchange of groups with methane	9.1
CC(=O)NCC(=O)C=CO + C#N -> CC(=O)NCC(O)(C#N)C=CO	addition of hydrogen cyanide to the carbonyl group	-3.4
CC(=O)NCC(=O)C=CO + Br -> CC(=O)NCC(=O)CC(O)Br	addition of hydrogen bromide to the C=C bond	-5.5
CC(=O)NCC(=O)C=CO + ClCl -> O=C(C=CO)CNC(=O)CCl + Cl	chlorination of a saturated carbon	-26.4
CC(=O)NCC(=O)C=CO + CO -> COC(O)(C=CO)CNC(C)=O	addition of methanol to the carbonyl group	-4.8
O=S(=O)(Nc1cccc2ncsc12)c1ccccc1 + O[N+](=O)[O-] -> O=[N+]([O-])c1ccc2ncsc2c1NS(=O)(=O)c1ccccc1 + O	nitration of the aromatic ring with nitric acid	-28.6
O=S(=O)(Nc1cccc2ncsc12)c1ccccc1 + O[N+](=O)[O-] -> O=[N+]([O-])c1nc2cccc(NS(=O)(=O)c3ccccc3)c2s1 + O	nitration of the aromatic ring with nitric acid	-23.2
O=S(=O)(Nc1cccc2ncsc12)c1ccccc1 + ClCl -> O=S(=O)(Nc1cccc2ncsc12)c1ccc(Cl)cc1 + Cl	chlorination of the aromatic ring	-29.0
O=S(=O)(Nc1cccc2ncsc12)c1ccccc1 + ClCl -> O=S(=O)(Nc1cc(Cl)cc2ncsc12)c1ccccc1 + Cl	chlorination of the aromatic ring	-28.1